## Geometry, calculated (gas phase, Å, at the energy minimum)

22
C6H11N3OS
H -1.184 -0.048 1.456
C 1.725 -0.093 0.761
H 1.782 -1.076 2.538
H 1.233 0.775 1.209
C -1.606 1.575 -1.313
H 1.204 -1.638 -0.632
H 0.741 -0.422 -2.928
C -0.267 -1.643 0.909
C 0.073 0.125 -2.285
C -0.079 0.018 -0.941
N -1.045 0.850 -0.392
H -2.978 2.427 -0.142
H 3.224 -0.491 2.086
N -2.556 2.534 -1.050
H 2.473 0.280 0.061
S -1.006 1.316 -2.918
N 2.392 -0.949 1.740
H -3.222 2.705 -1.783
O -0.810 -0.810 1.917
H -1.061 -2.111 0.318
C 0.683 -0.892 -0.027
H 0.283 -2.431 1.418

Structure: NC[C@@H](CO)c1csc(N)n1